Conformers of O=C(Nc1nc(NO)ns1)[C@@H]1CC[C@@H]([N+](=O)[O-])C[C@@H]1C(F)(F)F, calculated (gas phase, atoms numbered as in the SMILES, hydrogens last, ±0.1 kcal/mol):

conformer: shape, relative energy (kcal/mol)
- 1: O1-C2-N3-C4 3°; C2-N3-C4-N5 176°; N5-C6-N7-O8 49°; C6-N7-O8-H26 -109°; O1-C2-C11-C12 49°; C2 on C11 axial; N15 on C14 axial; C20 on C19 equatorial, 0.00
- 2: O1-C2-N3-C4 3°; C2-N3-C4-N5 179°; N5-C6-N7-O8 152°; C6-N7-O8-H26 104°; O1-C2-C11-C12 53°; C2 on C11 axial; N15 on C14 axial; C20 on C19 equatorial, 0.03
- 3: O1-C2-N3-C4 2°; C2-N3-C4-N5 179°; N5-C6-N7-O8 152°; C6-N7-O8-H26 104°; O1-C2-C11-C12 54°; C2 on C11 axial; N15 on C14 axial; C20 on C19 equatorial, 0.56
- 4: O1-C2-N3-C4 5°; C2-N3-C4-N5 178°; N5-C6-N7-O8 -49°; C6-N7-O8-H26 111°; O1-C2-C11-C12 16°; C2 on C11 equatorial; N15 on C14 equatorial; C20 on C19 axial, 3.94
- 5: O1-C2-N3-C4 4°; C2-N3-C4-N5 178°; N5-C6-N7-O8 153°; C6-N7-O8-H26 104°; O1-C2-C11-C12 17°; C2 on C11 equatorial; N15 on C14 equatorial; C20 on C19 axial, 3.99